**Conformers, calculated (gas phase, atoms numbered as in the SMILES, hydrogens last, ±0.4 kJ/mol)**

**O=[N+]([O-])[C@H]1CCN(c2ccccc2)C1**

conformer	shape	ΔE (kJ/mol)
1	O1-N2-C4-C5 178°; C6-N7-C8-C9 21°	0.0
2	O1-N2-C4-C5 -11°; C6-N7-C8-C9 -7°	1.5
3	O1-N2-C4-C5 -45°; C6-N7-C8-C9 -12°	1.5
4	O1-N2-C4-C5 142°; C6-N7-C8-C9 168°	1.6
5	O1-N2-C4-C5 1°; C6-N7-C8-C9 174°	6.4

**O=[N+]([O-])N1CC[C@H](Br)C1**

conformer	shape	ΔE (kJ/mol)
1	O1-N2-N4-C5 -160°	0.0
2	O1-N2-N4-C5 -164°	2.0

**O=[N+]([O-])N1CC[C@H](CO)C1**

conformer	shape	ΔE (kJ/mol)
1	O1-N2-N4-C5 17°; C6-C7-C8-O9 -180°; C7-C8-O9-H18 176°	0.0
2	O1-N2-N4-C5 17°; C6-C7-C8-O9 -57°; C7-C8-O9-H18 -176°	0.0
3	O1-N2-N4-C5 -165°; C6-C7-C8-O9 63°; C7-C8-O9-H18 179°	0.2
4	O1-N2-N4-C5 -157°; C6-C7-C8-O9 -49°; C7-C8-O9-H18 -58°	1.6
5	O1-N2-N4-C5 -165°; C6-C7-C8-O9 -61°; C7-C8-O9-H18 77°	3.0